Geometry and vibrations, calculated (gas phase, Å, at the energy minimum)

**CCCSCP(C)C, C6H15PS**

23
CCCSCP(C)C
H -2.8450 -0.3714 -2.2825
H 0.8243 1.5354 2.8179
H -2.2047 -2.5996 -1.2408
C -1.2140 -0.2512 0.1264
P -0.5517 -0.7916 -1.5115
S -0.9523 1.5099 0.4370
C -1.1399 -2.5331 -1.4705
H -0.7587 -0.8432 0.9215
C 1.3010 0.9746 2.0132
H 3.1735 2.0623 2.0624
H -2.2941 -0.4079 0.1747
H -0.9591 -2.9973 -2.4394
H -0.5785 -3.0924 -0.7229
H 1.3084 1.0097 -0.1537
H -1.6744 -0.3664 -3.6185
C 0.8393 1.5372 0.6782
H -1.7752 1.0248 -2.5357
C 2.8171 1.0354 2.1473
H 3.1439 0.6461 3.1102
H 1.1163 2.5892 0.5963
H 0.9664 -0.0597 2.1119
H 3.3011 0.4499 1.3656
C -1.8438 -0.0604 -2.5870

Frequencies (harmonic, cm-1): 27, 50, 72, 126, 144, 184, 197, 208, 240, 244, 274, 293, 321, 378, 659, 695, 724, 727, 741, 766, 791, 828, 858, 888, 917, 932, 965, 1059, 1074, 1115, 1139, 1187, 1259, 1274, 1313, 1328, 1330, 1373, 1416, 1431, 1467, 1468, 1470, 1476, 1481, 1497, 1507, 1514, 3022, 3024, 3031, 3035, 3039, 3048, 3077, 3093, 3100, 3111, 3113, 3113, 3118, 3124, 3134
Zero-point energy: 125.2 kcal/mol
Entropy at 298.15 K (vibrations below 60 cm^-1 counted as 60): 455.2 J/(mol K)
Rotational constants (GHz): 2.276, 0.687, 0.599

**CCCSCc1ccc(Cl)cc1, C10H13ClS**

25
CCCSCc1ccc(Cl)cc1
H -1.5126 -1.0983 0.5851
C 1.0558 0.1136 -1.6313
C -0.9111 0.2139 -3.1949
C 0.4109 -0.5487 1.3575
H 0.4644 -2.2948 0.1202
H 0.9344 1.9915 3.5628
C 1.0909 0.3340 2.1986
Cl -1.8249 2.6430 3.6391
C -0.9700 -0.4235 1.2348
H -2.7398 0.6557 1.8327
H -0.5389 -1.3226 -1.7387
C -0.9698 1.4167 2.7652
H -0.3619 0.8428 -3.8956
H -1.4603 0.8703 -2.5193
C 0.4099 1.3122 2.9077
H 0.5608 0.8028 -0.9443
H -1.6364 -0.3669 -3.7626
H 1.6681 0.7131 -2.3065
H 0.5632 -1.3654 -3.0971
C 0.0362 -0.6923 -2.4199
S 2.2423 -0.8785 -0.7005
H 1.8344 -2.1501 1.2142
C -1.6692 0.5576 1.9329
H 2.1668 0.2606 2.2873
C 1.1568 -1.5867 0.5726

Frequencies (harmonic, cm-1): 22, 37, 72, 88, 112, 155, 235, 243, 258, 278, 332, 368, 377, 413, 423, 515, 640, 654, 708, 729, 737, 766, 829, 838, 843, 846, 904, 922, 963, 982, 1035, 1060, 1083, 1115, 1119, 1120, 1171, 1196, 1227, 1254, 1266, 1283, 1312, 1328, 1338, 1374, 1416, 1436, 1468, 1479, 1497, 1507, 1514, 1530, 1622, 1645, 3035, 3037, 3046, 3059, 3076, 3097, 3111, 3113, 3118, 3176, 3184, 3211, 3213
Zero-point energy: 128.9 kcal/mol
Entropy at 298.15 K (vibrations below 60 cm^-1 counted as 60): 473.1 J/(mol K)
Rotational constants (GHz): 1.194, 0.353, 0.302

**CCCSCc1cccs1, C8H12S2**

22
CCCSCc1cccs1
C 0.5781 2.5386 -2.0206
H 1.5937 0.6404 -1.9789
H 0.2766 2.4709 -3.0665
H -0.2161 -0.7512 -1.1942
H 1.6990 -3.0220 2.1865
S -1.6600 -2.1705 1.2168
H 1.4889 3.1333 -1.9716
H -0.2061 3.0681 -1.4818
S -1.8441 0.8460 -0.5087
C -0.4450 0.2705 -1.4989
C -0.3787 -3.2260 1.6431
H -0.5406 -4.2902 1.6635
H -0.3726 1.3097 1.3561
C -0.6637 -0.7802 1.4104
C 0.7954 1.1518 -1.4357
H -2.0034 0.8466 1.8236
C 0.6062 -1.1375 1.7714
H 1.1349 1.2286 -0.4006
H 1.3916 -0.4134 1.9330
C 0.7723 -2.5440 1.9098
C -1.1744 0.5981 1.1612
H -0.8320 0.2325 -2.5183

Frequencies (harmonic, cm-1): 33, 36, 54, 109, 144, 209, 225, 294, 318, 352, 430, 491, 568, 610, 655, 671, 711, 749, 765, 792, 833, 841, 869, 897, 912, 920, 1057, 1059, 1080, 1097, 1106, 1146, 1214, 1242, 1266, 1279, 1285, 1332, 1376, 1392, 1417, 1462, 1468, 1483, 1497, 1505, 1516, 1577, 3031, 3038, 3045, 3055, 3069, 3099, 3105, 3112, 3124, 3204, 3223, 3254
Zero-point energy: 113.9 kcal/mol
Entropy at 298.15 K (vibrations below 60 cm^-1 counted as 60): 440.2 J/(mol K)
Rotational constants (GHz): 1.891, 0.586, 0.515

**CCSCBr, C3H7BrS**

12
CCSCBr
H 0.3605 1.4811 -0.3550
S 0.2475 -1.4274 0.6421
C 0.8260 0.7550 -1.0200
H 0.7644 1.1555 -2.0315
H -0.1684 0.7192 1.6572
H 0.5670 -1.2951 -1.6537
H 1.8753 0.6600 -0.7467
Br -2.4970 -0.0228 1.2673
C -0.5997 -0.2742 1.6914
C 0.1234 -0.5887 -0.9529
H -0.5651 -0.6649 2.7021
H -0.9339 -0.4976 -1.2002

Frequencies (harmonic, cm-1): 40, 123, 200, 248, 294, 359, 581, 674, 751, 764, 837, 997, 1061, 1078, 1145, 1211, 1288, 1313, 1414, 1446, 1473, 1501, 1512, 3043, 3060, 3107, 3112, 3117, 3133, 3186
Zero-point energy: 60.1 kcal/mol
Entropy at 298.15 K (vibrations below 60 cm^-1 counted as 60): 357.1 J/(mol K)
Rotational constants (GHz): 4.305, 1.246, 1.084